Computed geometry and vibrations of COC[C@H](C)Sc1nnc(NN)s1, C6H12N4OS2 (gas phase, Å, at the energy minimum)

25
COC[C@H](C)Sc1nnc(NN)s1 C6H12N4OS2
N -0.888 0.449 -0.282
C -1.382 -0.576 0.337
O 3.052 -0.377 0.382
C 1.858 -1.120 0.491
C 1.650 -0.898 2.995
H -2.620 1.509 -3.411
H 3.835 1.321 -0.380
C -2.844 0.276 -1.327
H 2.577 0.577 -1.394
N -1.735 0.945 -1.256
S -0.612 -1.461 1.626
S -2.971 -1.049 -0.206
N -3.608 1.558 -3.181
H 1.075 -0.466 3.811
H -4.388 -0.184 -2.541
H 2.122 1.465 0.068
N -3.876 0.601 -2.174
H 1.748 -1.971 3.168
C 1.000 -0.621 1.650
H 1.293 -1.075 -0.444
H 2.649 -0.465 2.995
H -3.750 2.468 -2.763
C 2.878 0.810 -0.370
H 2.143 -2.156 0.680
H 0.793 0.440 1.529

Vibrational wavenumbers, cm⁻¹: 31, 42, 50, 84, 102, 120, 148, 165, 196, 228, 236, 244, 277, 279, 357, 368, 404, 439, 472, 472, 564, 570, 619, 652, 732, 757, 830, 904, 924, 973, 979, 1037, 1068, 1099, 1127, 1144, 1170, 1175, 1188, 1235, 1261, 1282, 1316, 1360, 1361, 1404, 1417, 1457, 1481, 1495, 1499, 1501, 1505, 1507, 1513, 1561, 1708, 3013, 3031, 3039, 3075, 3088, 3102, 3120, 3137, 3144, 3461, 3553, 3604
Zero-point energy: 517 kJ/mol
Entropy at 298.15 K (vibrations below 60 cm^-1 counted as 60): 516.3 J/(mol K)
Rotational constants (GHz): 1.115, 0.334, 0.269